Calculated geometry (isolated molecules, Å, at the energy minimum)

19
C8H10S
C -0.9129 -1.2943 0.4654
H 0.5524 -2.3071 -0.5567
C 2.3842 3.0491 -1.2613
S -1.7826 0.0712 1.1321
H -1.3854 -2.2436 0.6860
C 0.7097 1.1861 -0.3542
H 2.8353 0.2527 -1.7956
H 0.6459 1.2725 0.7330
C 1.0825 -0.2336 -0.7174
H 3.0470 3.7971 -1.6187
H -3.7550 -0.0735 2.4076
C 1.6288 2.2035 -0.8537
C -3.1226 -0.8219 1.9376
C 0.2206 -1.3191 -0.2600
C 2.1743 -0.5233 -1.4404
H -3.7082 -1.3768 1.2090
H 2.4134 -1.5492 -1.6825
H -0.2929 1.4012 -0.7316
H -2.7344 -1.4910 2.7012

Structure: C#CCC(=C)/C=C\SC

24
C12H11N
C 4.1639 -3.1898 -0.0987
N -3.1084 3.4919 0.0807
H -1.2151 -1.2492 -0.0351
H 1.3419 -3.8821 -0.1225
H 2.4282 -0.6317 -0.8734
H 0.9608 0.9045 0.0301
H -2.8086 0.1448 0.1998
H -4.4663 1.9540 0.2096
C 0.8609 -1.8241 -0.0505
C -2.4741 1.1700 0.1362
C -0.2122 -0.8383 -0.0179
C 3.3079 -2.3427 -0.0671
C -3.4118 2.1903 0.1453
C -0.0424 0.4943 0.0246
C 2.2810 -1.3072 -0.0272
H 2.4239 -0.7033 0.8722
C -1.1157 1.4892 0.0517
H -1.5706 4.8480 -0.0444
H -0.4632 -3.4581 -0.1106
C 0.5671 -3.1309 -0.0973
C -0.7962 2.8458 -0.0107
H 4.9239 -3.9306 -0.1253
C -1.8114 3.7939 0.0058
H 0.2365 3.1614 -0.0752

Structure: C#CCC(=C)/C=C/c1ccncc1

24
C12H11N
C -1.1752 0.6854 0.5688
C -2.0631 2.9175 0.6197
H -2.5733 3.7165 1.1425
C 0.1472 -1.3794 1.1524
C 2.0270 -2.0895 -0.3883
C 1.1856 -2.3318 -1.5621
C -1.8487 1.6980 1.2499
H -2.1952 1.5436 2.2630
H 1.6627 0.8433 1.4439
C -1.0527 2.2021 -1.2847
H -0.2820 0.1994 -1.3330
H 2.1392 -3.0275 0.1613
N -1.6769 3.1864 -0.6288
H -1.7936 -1.0008 1.7875
H 3.0217 -1.7808 -0.7085
H 3.0305 0.3223 0.3093
H -0.7582 2.4249 -2.3023
C 0.4727 -2.5057 -2.5180
H -0.1492 -2.6688 -3.3627
H 0.1070 -2.3552 1.6265
C 1.4343 -1.0371 0.5215
C 2.0779 0.1051 0.7728
C -0.9569 -0.6222 1.2115
C -0.7807 0.9545 -0.7422

Structure: C#CCC(=C)/C=C\c1ccncc1

18
C8H10
H -0.2062 2.1418 1.7068
H -0.3510 1.2383 3.2181
C 0.1074 -0.8291 -2.7174
C 1.0375 -0.7423 2.2989
H 1.1292 -0.5924 3.3653
C 0.7505 -1.7630 -3.1248
H -1.7208 0.1500 -2.4865
C 0.1696 -0.1864 0.1065
H 1.5931 -1.5579 1.8570
H 0.7438 -1.0200 -0.2825
H -0.3596 1.2045 -2.7545
C -0.5653 0.5415 -0.7407
H -1.5784 1.0733 1.9584
C -0.5098 1.1895 2.1437
C -0.6715 0.3022 -2.2224
H 1.3132 -2.5828 -3.4957
C 0.2649 0.0535 1.5451
H -1.1466 1.3794 -0.3751

Structure: C#CC/C=C/C(=C)C

18
C8H8F2
H -0.6200 4.4866 0.1282
F -0.7603 -2.7850 -0.0879
F 1.3072 -2.5091 0.5490
C -0.3234 0.0269 1.0447
C 0.8253 -0.8547 -2.3509
H -1.7431 1.0360 2.2647
C -0.7315 1.2035 1.8874
C 0.0564 0.1050 -0.2341
H -0.3541 -0.9286 1.5504
H -0.0883 1.2473 2.7698
H 1.1217 -1.6941 -2.9639
H 0.0778 1.0761 -0.7157
H 0.8005 -3.1426 -1.2651
C 0.4583 -1.0203 -1.0735
C 0.4751 -2.4137 -0.5251
C -0.6874 2.4917 1.2015
C -0.6492 3.5492 0.6255
H 0.8351 0.1258 -2.8050

Structure: C#CC/C=C/C(=C)C(F)F

25
C11H14
H 2.6294 0.5398 -0.6828
C 0.6336 0.7592 1.2586
H 0.0309 1.8063 -1.6762
C -1.9007 -1.0648 4.2158
H -0.3418 -1.6650 1.4882
H -3.1523 -0.8138 0.5948
H -0.1693 -0.2897 -2.9798
H -2.0972 -0.8195 5.2295
C 1.9681 0.4575 -2.7594
H 0.1568 0.5886 2.2139
C 2.0798 1.1615 -1.3891
C -2.0857 -0.6837 0.7299
H -2.0834 0.8915 -0.6197
C -1.4181 -1.6613 1.6589
C -1.4776 0.3047 0.0638
H -1.7905 -2.6663 1.4525
H 0.8300 -1.1315 -1.7755
C -0.0502 0.6657 0.1113
H 2.7747 -0.2083 -3.0557
H 1.6772 1.0418 1.2627
H 2.4697 2.1762 -1.3549
C -1.6777 -1.3483 3.0655
H 1.7860 1.1758 -3.5572
C 0.5596 0.9618 -1.2230
C 0.6487 -0.1779 -2.2718

Structure: C#CC/C=C\C(=C)C1CCC1